# Computed bond strengths of CC(Cl)CC(=O)O (isolated molecules, 298.15 K, ±0.019 eV)

bond: radicals formed, bond dissociation enthalpy (eV)
C-C: [CH3] (methyl radical) + O=C(O)C[CH]Cl, 3.874
C-Cl: C[CH]CC(=O)O + [Cl] (chlorine atom), 3.669
C-C: C[CH]Cl + [CH2]C(=O)O, 3.638
C-C: [CH2]C(C)Cl + O=[C]O, 3.991
C-O: CC(Cl)C[C]=O + [OH] (hydroxyl radical), 4.752
C-H: [CH2]C(Cl)CC(=O)O + [H] (hydrogen atom), 4.432
C-H: C[C](Cl)CC(=O)O + [H] (hydrogen atom), 4.228
C-H: CC(Cl)[CH]C(=O)O + [H] (hydrogen atom), 4.132
O-H: CC(Cl)CC([O])=O + [H] (hydrogen atom), 4.798